## Geometry (computed, isolated molecules, Å, at the energy minimum)

17
C6H7NO3
H 0.4738 -0.5165 2.2065
C 0.4282 -0.1042 -1.2362
H 1.8706 -0.7895 -4.0218
O -1.4098 -0.6761 4.0420
H -1.6017 0.8820 0.3477
O 1.3335 -0.6050 -2.0895
O -0.5279 0.5439 -1.5858
C 1.0740 -0.3084 -3.4674
H 0.1048 -0.7027 -3.7598
C 0.0903 -0.1741 1.2542
N -1.8052 0.8548 2.3631
H 1.0855 0.7664 -3.6271
C -1.1777 0.5608 1.2894
C -1.3736 0.4561 3.6271
C 0.7977 -0.4698 0.1526
H -1.0811 1.3088 4.2566
H 1.7187 -1.0265 0.2485
SMILES: COC(=O)/C=C\C=N/C=O

17
C6H7NO3
H -0.8673 -0.8136 -1.0232
H 3.2382 1.6498 -0.5950
O -3.1438 -1.7620 -2.2323
H 2.0338 2.9340 -0.7825
C -2.7055 -2.5070 -1.3939
C 2.6287 2.3759 -0.0647
O 1.7742 1.7122 0.8749
C 0.9433 0.8131 0.3272
H 0.3458 0.5009 2.3934
C -0.8665 -0.7025 1.1762
H -2.6952 -3.5977 -1.5144
H -1.3998 -1.1040 2.0282
C 0.1135 0.1903 1.3852
H 3.2463 3.0419 0.5253
N -2.2378 -2.0966 -0.1337
C -1.3194 -1.2047 -0.1164
O 0.9114 0.5700 -0.8544
SMILES: COC(=O)/C=C\C=N\C=O

14
C5H6N2O
C 0.3883 0.4714 0.3463
H -1.8749 -0.8545 -1.7612
H -1.3040 -2.8495 -0.3558
H 0.7545 3.3596 -0.0308
C -0.5374 0.4319 -0.6973
H -0.7443 1.3172 -1.2756
O 1.1937 2.5620 -0.3337
N 1.0073 1.6644 0.7482
H 1.9181 1.4546 1.1366
N 0.7157 -0.5809 1.0900
C -0.8412 -1.8901 -0.1823
H 0.3818 -2.5727 1.4487
C 0.0974 -1.7349 0.8257
C -1.1549 -0.7786 -0.9587
SMILES: ONc1ccccn1

17
C5H8O3S
C -0.4812 -0.7758 0.5397
C 2.3647 1.2498 0.6174
H 2.0685 2.1013 -0.0159
H -0.7421 -2.4318 -1.7835
H -2.1639 -1.6896 -2.5714
O -2.6156 0.3064 -0.5216
C 1.2793 0.6960 1.5152
O -0.5110 1.5927 0.2735
H -0.0136 -1.6453 0.9750
O 3.4837 0.8028 0.5840
C 0.0201 0.4583 0.7422
H -0.6966 -0.7054 -2.2677
C -1.3215 -1.5183 -1.9055
S -1.9966 -1.0462 -0.3105
H -1.3810 1.3647 -0.1387
H 1.0659 1.4512 2.2767
H 1.6410 -0.2107 1.9913
SMILES: C[S@](=O)/C=C(\O)CC=O

22
C6H13ClO2
H 1.3047 -2.1113 0.5431
H -1.7236 0.0222 -0.3770
H -1.5265 2.6708 2.0044
H 3.7852 0.6752 -1.9119
C 0.9898 -0.4839 -0.7683
H 0.4627 0.4685 -0.8479
C -1.9719 1.9034 1.3782
H 2.4488 0.0984 -2.9364
Cl 0.3094 -1.4615 -2.1634
H 1.1137 -0.5386 1.3153
H -2.9843 1.6905 1.7343
H 2.2140 1.5098 -1.8755
C 2.7106 0.5419 -1.9758
H -2.0356 2.2691 0.3484
H -1.1031 -2.2731 0.1364
C 0.7204 -1.1914 0.5358
O 2.3447 -0.3188 -0.9102
C -0.7465 -1.4963 0.8130
C -1.6580 -0.2959 0.6715
O -1.1535 0.7606 1.4618
H -0.8280 -1.8847 1.8287
H -2.6728 -0.5548 0.9956
SMILES: COCCC[C@H](Cl)OC